Deprotonation enthalpies of Cc1ccc2cc(S(C)(=O)=O)oc2c1 (computed, isolated molecules, 298.15 K, ±0.6 kcal/mol)

ion formed: atom; deprotonation enthalpy (kcal/mol)
[CH2-]S(=O)(=O)c1cc2ccc(C)cc2o1: C; 357.8